Calculated positions (Å), a relaxed molecule. Atoms in the order of the SMILES, hydrogens last

# CC(=O)O[C@H](CF)CC(=O)O

Bonds of each atom but hydrogen, with their lengths:
C1: C2 1.499, H12 1.088, H13 1.088, H14 1.084
C2: C1 1.499, O3 1.204, O4 1.348
O3: C2 1.204
O4: C2 1.348, C5 1.437
C5: O4 1.437, C6 1.506, C8 1.518, H15 1.089
C6: C5 1.506, F7 1.388, H16 1.088, H17 1.089
F7: C6 1.388
C8: C5 1.518, C9 1.502, H18 1.089, H19 1.089
C9: C8 1.502, O10 1.204, O11 1.345
O10: C9 1.204
O11: C9 1.345, H20 0.966

atom  x (Å)   y (Å)   z (Å)
C1    1.077   -1.230  -2.911
C2    1.115   -0.505  -1.600
O3    1.895   0.361   -1.297
O4    0.142   -0.949  -0.779
C5    0.090   -0.334  0.519
C6    -0.614  -1.309  1.426
F7    -1.952  -1.417  1.074
C8    -0.617  1.005   0.408
C9    -0.548  1.792   1.685
O10   0.054   1.473   2.678
O11   -1.247  2.937   1.594
H12   0.112   -1.070  -3.387
H13   1.187   -2.299  -2.740
H14   1.875   -0.867  -3.548
H15   1.105   -0.189  0.886
H16   -0.559  -0.961  2.455
H17   -0.165  -2.297  1.334
H18   -1.661  0.867   0.131
H19   -0.144  1.604   -0.369
H20   -1.143  3.389   2.441